Reaction enthalpies from bond strengths (computed, isolated molecules, 298.15 K, bond dissociation enthalpies in kcal/mol, machine-learned potential, ±0.5 kcal/mol):

C=CC=C(F)C=O + CCl → C=CC=C(C)F + O=CCl: ΔH -8.0 kcal/mol
  broken: C-C in C=CC=C(F)C=O 99.1, C-Cl in CCl 83.6
  formed: C-C in C=CC=C(C)F 107.8, C-Cl in O=CCl 82.9

C=CC=C(N)C(=O)CC(C)=O + N → C=CC=C(N)N + CC(=O)CC=O: ΔH 13.8 kcal/mol
  broken: C-C in C=CC=C(N)C(=O)CC(C)=O 97.2, N-H in N 107.2
  formed: C-N in C=CC=C(N)N 101.6, C-H in CC(=O)CC=O 89.0

C=CC=C(O)C=O + OO → O=CO + C=CC=C(O)O: ΔH -70.2 kcal/mol
  broken: C-C in C=CC=C(O)C=O 102.3, O-O in OO 50.1
  formed: C-O in O=CO 109.2, C-O in C=CC=C(O)O 113.4